Proton affinities of CC(C)C1CCC(O)C1, calculated (gas phase, 298.15 K, machine-learned potential, ±0.5 kcal/mol)

| ion formed | atom | proton affinity (kcal/mol) |
| --- | --- | --- |
| CC(C)C1CCC([OH2+])C1 | O | 193.3 |